Computed positions (Å), a relaxed molecule. Atoms in no particular order

H1: at (1.741, -0.979, -2.826)
H2: at (-0.693, 1.539, -1.431)
H3: at (-0.600, -1.654, 2.978)
H4: at (-1.092, 1.914, 0.958)
C5: at (-0.472, 1.097, 0.605)
C6: at (-0.877, -1.086, 2.092)
O7: at (0.023, 1.160, 3.141)
H8: at (-0.797, -1.699, 1.200)
H9: at (0.228, -0.147, -3.261)
C10: at (-0.242, 0.885, -0.695)
H11: at (-1.872, -0.664, 2.216)
H12: at (1.627, 0.798, -2.780)
C13: at (0.644, -0.203, -1.170)
O14: at (0.982, -1.098, -0.417)
S15: at (0.305, 0.271, 1.990)
C16: at (1.096, -0.137, -2.601)

Bonds of each atom but hydrogen, with their lengths:
C5: H4 1.085, C10 1.337, S15 1.790
C6: H3 1.088, H8 1.085, H11 1.088, S15 1.802
O7: S15 1.481
C10: H2 1.083, C5 1.337, C13 1.481
C13: C10 1.481, O14 1.217, C16 1.502
O14: C13 1.217
S15: C5 1.790, C6 1.802, O7 1.481
C16: H1 1.084, H9 1.090, H12 1.090, C13 1.502

Double bonds: C5=C10, O7=S15, C13=O14

C10=C5 Z: C13 and S15 on the same side

SMILES: CC(=O)/C=C\[S@](C)=O

Atoms in the order of the SMILES: C16, C13, O14, C10, C5, S15, C6, O7